Geometry of CS(=O)(=O)C/C=C\c1cccc(CN)c1, C11H15NO2S, calculated (isolated molecules, Å, at the energy minimum)

Rotational constants (GHz): 0.863, 0.371, 0.281

30
C11H15NO2S
C 2.594 -0.219 -0.669
H -3.277 1.603 0.213
C -0.088 -0.598 0.861
H 0.179 0.450 0.864
H -3.364 -0.332 1.695
H -0.670 2.466 -1.210
O 2.804 2.977 -1.356
H -1.013 -4.332 1.089
H 0.168 4.047 -1.271
H 1.905 0.711 -2.476
H -2.748 -2.605 1.458
O 1.422 2.317 0.595
H 0.294 2.936 -2.661
H 3.643 -0.053 -0.877
N -2.590 0.870 0.085
C -1.401 -0.963 1.153
C 1.630 0.637 -1.424
C 0.542 -2.913 0.700
C 0.200 3.005 -1.581
H 3.054 -1.786 0.611
H 1.294 -3.670 0.518
H -2.957 0.253 -0.630
C -2.431 0.117 1.338
H -2.092 0.820 2.099
C -1.732 -2.312 1.226
S 1.642 2.325 -0.823
C 2.254 -1.185 0.196
H 0.606 0.276 -1.331
C 0.887 -1.559 0.594
C -0.756 -3.285 1.016